# Bonds broken and formed, computed (gas phase, 298.15 K, bond dissociation enthalpies in kcal/mol, ±0.5 kcal/mol)

Cc1ccc(S)nc1 + O → CO + Sc1ccccn1
Broken: C-C in Cc1ccc(S)nc1 104.8, O-H in O 118.6
Formed: C-O in CO 91.8, C-H in Sc1ccccn1 114.1
ΔH = 223.4 - 205.9 = 17.5 kcal/mol

Fc1ccc(S)cn1 + Cl → Sc1ccc(Cl)nc1 + F
Broken: C-F in Fc1ccc(S)cn1 126.2, Cl-H in Cl 103.0
Formed: C-Cl in Sc1ccc(Cl)nc1 93.2, F-H in F 136.3
ΔH = 229.2 - 229.5 = -0.3 kcal/mol